Enthalpies of homolysis (computed, gas phase, 298.15 K, ±0.5 kcal/mol):

**O=C(O)CC(O)C=CO**

bond	radicals formed	enthalpy of homolysis (kcal/mol)
C-C	[CH2]C(=O)O + O[CH]C=CO	71.5
C-H	O=C(O)C[C](O)C=CO + hydrogen atom, [H]	80.5
C-O	O=C(O)C[CH]C=CO + hydroxyl radical, [OH]	87.0
O-H	[O]C=CC(O)CC(=O)O + hydrogen atom, [H]	87.4
C-C	O=[C]O + [CH2]C(O)C=CO	96.3
C-H	O=C(O)[CH]C(O)C=CO + hydrogen atom, [H]	96.8
C-C	O=C(O)C[CH]O + [CH]=CO	101.7
O-H	[O]C(C=CO)CC(=O)O + hydrogen atom, [H]	108.3
C-O	O=[C]CC(O)C=CO + hydroxyl radical, [OH]	110.7
C-H	O=C(O)CC(O)C=[C]O + hydrogen atom, [H]	110.7
O-H	[O]C(=O)CC(O)C=CO + hydrogen atom, [H]	112.0
C-O	[CH]=CC(O)CC(=O)O + hydroxyl radical, [OH]	113.1
C-H	O=C(O)CC(O)[C]=CO + hydrogen atom, [H]	114.1

**CC(C)(C)CN(C=O)CCCl**

bond	radicals formed	enthalpy of homolysis (kcal/mol)
C-C	tert-butyl radical, C[C](C)C + [CH2]N(C=O)CCCl	81.0
C-C	[CH2]N(C=O)CC(C)(C)C + [CH2]Cl	81.9
C-Cl	[CH2]CN(C=O)CC(C)(C)C + chlorine atom, [Cl]	86.2
C-C	methyl radical, [CH3] + C[C](C)CN(C=O)CCCl	86.8
C-N	CC(C)(C)C[N]C=O + [CH2]CCl	92.5
C-N	CC(C)(C)C[N]CCCl + formyl radical, [CH]=O	93.0
C-H	CC(C)(C)CN([CH]CCl)C=O + hydrogen atom, [H]	93.3
C-H	CC(C)(C)CN([C]=O)CCCl + hydrogen atom, [H]	94.9
C-N	[CH2]C(C)(C)C + O=C[N]CCCl	96.1
C-H	CC(C)(C)CN(C=O)C[CH]Cl + hydrogen atom, [H]	98.8
C-H	CC(C)(C)[CH]N(C=O)CCCl + hydrogen atom, [H]	99.3
C-H	[CH2]C(C)(C)CN(C=O)CCCl + hydrogen atom, [H]	101.9